Bond dissociation enthalpy by substituent (computed, isolated molecules, 298.15 K, ±2 kJ/mol)

substituent,molecule,product,bond dissociation enthalpy (kJ/mol)
ethyl,CCc1cscc1Br,CCc1[c]scc1Br + [H],491
methylthio,CSc1cscc1Br,CSc1[c]scc1Br + [H],492
dimethylamino,CN(C)c1cscc1Br,CN(C)c1[c]scc1Br + [H],492
acetoxy,CC(=O)Oc1cscc1Br,CC(=O)Oc1[c]scc1Br + [H],493
phenyl,Brc1cscc1-c1ccccc1,Brc1cs[c]c1-c1ccccc1 + [H],493
acetamido,CC(=O)Nc1cscc1Br,CC(=O)Nc1[c]scc1Br + [H],496
methoxycarbonyl,COC(=O)c1cscc1Br,COC(=O)c1[c]scc1Br + [H],496
carboxy,O=C(O)c1cscc1Br,O=C(O)c1[c]scc1Br + [H],497
ethynyl,C#Cc1cscc1Br,C#Cc1[c]scc1Br + [H],497
cyano,N#Cc1cscc1Br,N#Cc1[c]scc1Br + [H],500
formyl,O=Cc1cscc1Br,O=Cc1[c]scc1Br + [H],500
carbamoyl,NC(=O)c1cscc1Br,NC(=O)c1[c]scc1Br + [H],500

substituent,molecule,product,bond dissociation enthalpy (kJ/mol)
isopropyl,CC(C)c1cc(C(C)C)[nH]n1,CC(C)c1[c]c(C(C)C)[nH]n1 + [H],501
dimethylamino,CC(C)c1cc(N(C)C)[nH]n1,CC(C)c1[c]c(N(C)C)[nH]n1 + [H],501
acetyl,CC(=O)c1cc(C(C)C)n[nH]1,CC(=O)c1[c]c(C(C)C)n[nH]1 + [H],502
acetamido,CC(=O)Nc1cc(C(C)C)n[nH]1,CC(=O)Nc1[c]c(C(C)C)n[nH]1 + [H],503
methoxy,COc1cc(C(C)C)n[nH]1,COc1[c]c(C(C)C)n[nH]1 + [H],503
formyl,CC(C)c1cc(C=O)[nH]n1,CC(C)c1[c]c(C=O)[nH]n1 + [H],504
ethynyl,C#Cc1cc(C(C)C)n[nH]1,C#Cc1[c]c(C(C)C)n[nH]1 + [H],505
mercapto,CC(C)c1cc(S)[nH]n1,CC(C)c1[c]c(S)[nH]n1 + [H],505
carboxy,CC(C)c1cc(C(=O)O)[nH]n1,CC(C)c1[c]c(C(=O)O)[nH]n1 + [H],506
chloro,CC(C)c1cc(Cl)[nH]n1,CC(C)c1[c]c(Cl)[nH]n1 + [H],507
cyano,CC(C)c1cc(C#N)[nH]n1,CC(C)c1[c]c(C#N)[nH]n1 + [H],507
fluoro,CC(C)c1cc(F)[nH]n1,CC(C)c1[c]c(F)[nH]n1 + [H],508